Reaction thermochemistry, computed (isolated molecules, 298.15 K, ±3 kJ/mol):

{"reaction": "O=[N+]([O-])C1CCNCS1 + chlorine (ClCl) -> O=[N+]([O-])C1SCNCC1Cl + hydrogen chloride (Cl)", "type": "chlorination of a saturated carbon", "reaction_enthalpy_kj_per_mol": -129.1}
{"reaction": "O=[N+]([O-])C1CCNCS1 + 3 hydrogen ([H][H]) -> NC1CCNCS1 + 2 water (O)", "type": "reduction of the nitro group with hydrogen", "reaction_enthalpy_kj_per_mol": -458.6}
{"reaction": "O=[N+]([O-])C1CCNCS1 + chlorine (ClCl) -> O=[N+]([O-])C1(Cl)CCNCS1 + hydrogen chloride (Cl)", "type": "chlorination of a saturated carbon", "reaction_enthalpy_kj_per_mol": -111.3}
{"reaction": "O=[N+]([O-])C1CCNCS1 + hydrogen peroxide (OO) -> O=[N+]([O-])C1CCNCS1=O + water (O)", "type": "oxidation of the sulfur atom with hydrogen peroxide", "reaction_enthalpy_kj_per_mol": -216.8}
{"reaction": "O=[N+]([O-])C1CCOCN1 + 3 hydrogen ([H][H]) -> NC1CCOCN1 + 2 water (O)", "type": "reduction of the nitro group with hydrogen", "reaction_enthalpy_kj_per_mol": -445.1}
{"reaction": "O=[N+]([O-])C1CCOCN1 + chlorine (ClCl) -> O=[N+]([O-])C1CC(Cl)OCN1 + hydrogen chloride (Cl)", "type": "chlorination of a saturated carbon", "reaction_enthalpy_kj_per_mol": -123.9}
{"reaction": "O=[N+]([O-])C1CCOCN1 + chlorine (ClCl) -> O=[N+]([O-])C1(Cl)CCOCN1 + hydrogen chloride (Cl)", "type": "chlorination of a saturated carbon", "reaction_enthalpy_kj_per_mol": -118.7}